**Vibrations of FC(F)CCCc1ccco1, C8H10F2O (calculated, isolated molecules, harmonic)**

Vibrational wavenumbers, cm⁻¹: 32, 39, 53, 111, 164, 187, 243, 344, 421, 439, 518, 577, 610, 636, 688, 746, 789, 819, 876, 886, 900, 934, 952, 1007, 1026, 1066, 1097, 1107, 1124, 1160, 1180, 1206, 1239, 1245, 1276, 1315, 1330, 1374, 1391, 1409, 1426, 1447, 1482, 1486, 1507, 1553, 1646, 3043, 3047, 3053, 3084, 3093, 3098, 3114, 3257, 3268, 3293
Zero-point energy: 4.613 eV
Entropy at 298.15 K (vibrations below 60 cm^-1 counted as 60): 428.8 J/(mol K)
Rotational constants (GHz): 2.322, 0.486, 0.451